Calculated reaction enthalpies from bond strengths (isolated molecules, 298.15 K, bond dissociation enthalpies in kcal/mol, ±0.5 kcal/mol):

C=CC(N)O + methane, C -> methylamine, CN + allyl alcohol, C=CCO; broken N-C in C=CC(N)O 72.6, C-H in methane, C 104.7; formed N-C in methylamine, CN 84.2, C-H in allyl alcohol, C=CCO 79.6; ΔH 177.3 - 163.8 = 13.5 kcal/mol

CC(CC1CC1)C(=O)O + chloromethane, CCl -> CCC(C)C(=O)O + chlorocyclopropane, ClC1CC1; broken C-C in CC(CC1CC1)C(=O)O 99.3, C-Cl in chloromethane, CCl 83.6; formed C-C in CCC(C)C(=O)O 90.2, C-Cl in chlorocyclopropane, ClC1CC1 91.7; ΔH 182.9 - 181.9 = 1.0 kcal/mol

CC(C)C1CNC1=O + hydrogen chloride, Cl -> CC(Cl)C1CNC1=O + methane, C; broken C-C in CC(C)C1CNC1=O 88.0, Cl-H in hydrogen chloride, Cl 103.0; formed C-Cl in CC(Cl)C1CNC1=O 84.7, C-H in methane, C 104.7; ΔH 191.0 - 189.4 = 1.6 kcal/mol